# Electron affinities of radicals, computed (gas phase, 298.15 K, ±0.5 kcal/mol)

| radical | anion | electron affinity (kcal/mol) |
| --- | --- | --- |
| [C]#Cc1coc(CN)n1 | [C-]#Cc1coc(CN)n1 | 74.7 |
| C#Cc1coc(C[NH])n1 | C#Cc1coc(C[NH-])n1 | 29.1 |
| [C]#Cc1coc(CO)n1 | [C-]#Cc1coc(CO)n1 | 78.3 |
| C#Cc1coc(C[O])n1 | C#Cc1coc(C[O-])n1 | 55.8 |
| [C]#Cc1cocn1 | [C-]#Cc1cocn1 | 75.0 |
| [C]#Cc1nc(C#N)co1 | [C-]#Cc1nc(C#N)co1 | 96.9 |
| [C]#Cc1nc(C)co1 | [C-]#Cc1nc(C)co1 | 81.2 |
| [C]#Cc1nc(C=C)co1 | [C-]#Cc1nc(C=C)co1 | 84.0 |